**Conformers, calculated (isolated molecules, atoms numbered as in the SMILES, hydrogens last, ±0.4 kJ/mol)**

**C#C[C@H]1C=C[C@@H]([C@@H]2CO2)C=C1**

| conformer | shape | relative energy (kJ/mol) |
| --- | --- | --- |
| 1 | C5-C6-C7-C8 -91° | 0.0 |
| 2 | C5-C6-C7-C8 30° | 1.1 |

**C#C[C@H]1C=C[C@H]([C@@H]2CO2)C=C1**

| conformer | shape | relative energy (kJ/mol) |
| --- | --- | --- |
| 1 | C5-C6-C7-C8 143° | 0.0 |
| 2 | C5-C6-C7-C8 -97° | 1.7 |
| 3 | C5-C6-C7-C8 14° | 6.3 |

**OCC/C(=N/O)c1ccco1**

| conformer | shape | relative energy (kJ/mol) |
| --- | --- | --- |
| 1 | H12-O1-C2-C3 38°; O1-C2-C3-C4 -68°; C2-C3-C4-N5 90°; C4-N5-O6-H17 -178°; C3-C4-C7-C8 176° | 0.0 |
| 2 | H12-O1-C2-C3 -65°; O1-C2-C3-C4 -178°; C2-C3-C4-N5 -103°; C4-N5-O6-H17 179°; C3-C4-C7-C8 -176° | 5.0 |
| 3 | H12-O1-C2-C3 67°; O1-C2-C3-C4 -179°; C2-C3-C4-N5 -102°; C4-N5-O6-H17 180°; C3-C4-C7-C8 -177° | 5.4 |
| 4 | H12-O1-C2-C3 -40°; O1-C2-C3-C4 -56°; C2-C3-C4-N5 -94°; C4-N5-O6-H17 180°; C3-C4-C7-C8 -176° | 5.8 |
| 5 | H12-O1-C2-C3 180°; O1-C2-C3-C4 180°; C2-C3-C4-N5 0°; C4-N5-O6-H17 180°; C3-C4-C7-C8 -180° | 6.2 |

**CC(=O)C/C=N\C(=O)CCl**

| conformer | shape | relative energy (kJ/mol) |
| --- | --- | --- |
| 1 | C1-C2-C4-C5 104°; C2-C4-C5-N6 -112°; C5-N6-C7-O8 72°; N6-C7-C9-Cl10 65° | 0.0 |
| 2 | C1-C2-C4-C5 -155°; C2-C4-C5-N6 124°; C5-N6-C7-O8 78°; N6-C7-C9-Cl10 66° | 1.0 |
| 3 | C1-C2-C4-C5 -160°; C2-C4-C5-N6 50°; C5-N6-C7-O8 57°; N6-C7-C9-Cl10 176° | 2.8 |
| 4 | C1-C2-C4-C5 -178°; C2-C4-C5-N6 54°; C5-N6-C7-O8 58°; N6-C7-C9-Cl10 -87° | 7.4 |

**c1ccc2c(OCC3CCCCCC3)cccc2c1**

| conformer | shape | relative energy (kJ/mol) |
| --- | --- | --- |
| 1 | C4-C5-O6-C7 176°; C5-O6-C7-C8 -175°; O6-C7-C8-C9 -179° | 0.0 |
| 2 | C4-C5-O6-C7 178°; C5-O6-C7-C8 -179°; O6-C7-C8-C9 66° | 0.3 |
| 3 | C4-C5-O6-C7 178°; C5-O6-C7-C8 -178°; O6-C7-C8-C9 -176° | 0.3 |
| 4 | C4-C5-O6-C7 173°; C5-O6-C7-C8 -76°; O6-C7-C8-C9 173° | 3.0 |
| 5 | C4-C5-O6-C7 174°; C5-O6-C7-C8 -175°; O6-C7-C8-C9 65° | 6.3 |